Computed reaction energies (isolated molecules, 298.15 K, from a machine-learned potential, ±0.6 kcal/mol):

reaction	type	heat of reaction (kcal/mol)
C=COCc1ccccc1 + Cl (hydrogen chloride) -> ClCCOCc1ccccc1	addition of hydrogen chloride to the C=C bond	-10.7
C=COCc1ccccc1 + O (water) -> OCCOCc1ccccc1	addition of water to the C=C bond	-6.6
C=COCc1ccccc1 + Br (hydrogen bromide) -> CC(Br)OCc1ccccc1	addition of hydrogen bromide to the C=C bond	-20.4
C=COCc1ccccc1 + ClCl (chlorine) -> C=COCc1ccc(Cl)cc1 + Cl (hydrogen chloride)	chlorination of the aromatic ring	-29.3
C=COCc1cccs1 + O (water) -> OCCOCc1cccs1	addition of water to the C=C bond	-7.8
C=COCc1cccs1 + Br (hydrogen bromide) -> CC(Br)OCc1cccs1	addition of hydrogen bromide to the C=C bond	-21.7
C=COCc1cccs1 + Cl (hydrogen chloride) -> CC(Cl)OCc1cccs1	addition of hydrogen chloride to the C=C bond	-19.9
C=COCc1cccs1 + [H][H] (hydrogen) -> CCOCc1cccs1	hydrogenation of the C=C bond	-28.5